## Geometry, calculated (isolated molecules, Å, at the energy minimum)

16
C5H8N2O
H -3.27 -0.55 1.13
C -1.29 0.05 0.74
H -0.87 1.85 -0.37
C 1.41 -0.77 -0.25
H 1.56 -0.97 -2.29
H -3.08 1.02 0.18
N 0.86 1.44 0.82
C -0.38 1.03 0.14
O 1.47 -1.32 0.84
H 1.34 1.18 -1.26
N 1.75 -1.39 -1.41
C -2.62 0.18 0.68
C 0.97 0.65 -0.40
H -0.84 -0.79 1.25
H 1.02 0.79 1.59
H 1.95 -2.38 -1.37
SMILES: C=C[C@H]1N[C@H]1C(N)=O